Vibrations (calculated, isolated molecules, harmonic):

**C=C[C@H](CCO)S/C=C\[C@@H]1CO1, C9H14O2S**

Vibrational wavenumbers, cm⁻¹: 21, 48, 56, 63, 84, 92, 135, 171, 225, 247, 265, 282, 308, 324, 356, 454, 503, 522, 592, 658, 731, 761, 780, 842, 854, 873, 914, 941, 951, 959, 962, 1018, 1049, 1092, 1092, 1108, 1123, 1158, 1163, 1176, 1184, 1238, 1254, 1265, 1280, 1301, 1320, 1340, 1350, 1386, 1431, 1456, 1461, 1482, 1526, 1527, 1662, 1684, 3016, 3040, 3058, 3090, 3101, 3107, 3140, 3142, 3149, 3162, 3181, 3203, 3237, 3861
Zero-point energy: 135.2 kcal/mol
Entropy at 298.15 K (vibrations below 60 cm^-1 counted as 60): 503.1 J/(mol K)
Rotational constants (GHz): 1.745, 0.314, 0.294

**C1CCC[C@H]2OCC[C@@H]2CC1, C10H18O**

Vibrational wavenumbers, cm⁻¹: 98, 110, 172, 215, 234, 257, 299, 323, 358, 421, 459, 477, 518, 580, 664, 752, 761, 811, 848, 862, 897, 925, 959, 962, 969, 991, 1015, 1032, 1050, 1098, 1112, 1122, 1137, 1144, 1157, 1170, 1209, 1221, 1247, 1265, 1277, 1287, 1307, 1322, 1339, 1351, 1355, 1369, 1382, 1390, 1394, 1398, 1407, 1412, 1412, 1485, 1486, 1490, 1494, 1495, 1509, 1516, 1528, 2987, 3007, 3018, 3021, 3024, 3026, 3037, 3042, 3047, 3054, 3056, 3058, 3071, 3073, 3081, 3093, 3108, 3113
Zero-point energy: 169.0 kcal/mol
Entropy at 298.15 K (vibrations below 60 cm^-1 counted as 60): 403.3 J/(mol K)
Rotational constants (GHz): 1.803, 0.890, 0.678

**C=CC[C@H](O)/C=C\C(=O)C(=O)OC, C9H12O4**

Vibrational wavenumbers, cm⁻¹: 20, 30, 66, 80, 106, 116, 145, 162, 192, 200, 263, 317, 324, 361, 391, 428, 458, 515, 541, 573, 578, 650, 752, 803, 849, 867, 904, 941, 951, 986, 1005, 1016, 1026, 1082, 1103, 1119, 1135, 1185, 1221, 1226, 1246, 1281, 1324, 1340, 1342, 1360, 1420, 1456, 1461, 1481, 1493, 1498, 1505, 1657, 1694, 1732, 1783, 3002, 3045, 3069, 3096, 3139, 3147, 3152, 3158, 3190, 3216, 3236, 3761
Zero-point energy: 125.8 kcal/mol
Entropy at 298.15 K (vibrations below 60 cm^-1 counted as 60): 499.3 J/(mol K)
Rotational constants (GHz): 1.822, 0.326, 0.299